Isomers of C5H6F4O, computed (isolated molecules, 298.15 K, ±1.9 kJ/mol):

| isomer | enthalpy above the lowest of these (kJ/mol) |
| --- | --- |
| F[C@@H]1C[C@@H](C(F)(F)F)CO1 | 0.0 |
| CC(=O)C[C@@H](F)C(F)(F)F | 8.4 |
| F[C@@H]1CO[C@@H](C(F)(F)F)C1 | 36.6 |
| F[C@@H]1CCO[C@H]1C(F)(F)F | 40.6 |
| C=C[C@@H](F)COC(F)(F)F | 80.4 |
| F[C@@H](CC(F)(F)F)[C@H]1CO1 | 121.3 |